## Calculated enthalpies of isomers (gas phase, 298.15 K)

### C6H9F3N2O4 (±3 kJ/mol)

isomer	enthalpy above the lowest of these (kJ/mol)
CC(=O)OCNC(=O)[C@H](N)OC(F)(F)F	0
CC(=O)O[C@H](N)C(=O)NCOC(F)(F)F	3
O=C(NC[N+](=O)[O-])[C@H](CCO)C(F)(F)F	296

### C7H10O2 (±0.8 kJ/mol)

isomer	enthalpy above the lowest of these (kJ/mol)
C=C/C=C(\C)C(=O)CO	0
C=C/C=C(/C)C(=O)CO	6